Tautomers, computed (gas phase, 298.15 K, from a machine-learned potential, ±0.016 eV)

| tautomer A | tautomer B | ΔH (A to B) (eV) | ΔG (A to B) (eV) |
| --- | --- | --- | --- |
| CC(=O)NCC=CN | CC(O)=NCC=CN | 0.679 | 0.717 |
| CC(=O)NCC=CN | C=C(O)NCCC=N | 1.039 | 1.104 |
| CC(=O)NCC=CN | CC(O)=NCCC=N | 0.652 | 0.629 |
| CC(=O)NCC=CN | CC(=O)NCCC=N | -0.041 | -0.057 |